Tautomeric equilibria, computed (isolated molecules, 298.15 K, machine-learned potential, ±1.6 kJ/mol)

tautomer A	tautomer B	ΔH (A to B) (kJ/mol)	ΔG (A to B) (kJ/mol)	B at equilibrium (%)
COC1CC(=O)OC1=O	COc1cc(O)oc1O	160.2	152.4	<1
COC1CC(=O)OC1=O	COC1C=C(O)OC1=O	88.8	88.2	<1
COC1CC(=O)OC1=O	COC1=C(O)OC(=O)C1	95.2	93.8	<1
NC1CC(=O)OC1=O	N=C1C=C(O)OC1O	120.4	120.8	<1
NC1CC(=O)OC1=O	NC1C=C(O)OC1=O	87.3	87.0	<1
NC1CC(=O)OC1=O	N=C1CC(=O)OC1O	67.2	66.6	<1
NC1CC(=O)OC1=O	Nc1cc(O)oc1O	150.5	148.5	<1
NCC1CC(=O)OC1=O	NCC1C=C(O)OC1=O	93.0	92.8	<1
NCC1CC(=O)OC1=O	NCC1=C(O)OC(=O)C1	77.0	78.7	<1
O=C1CC(CF)C(=O)O1	O=C1OC(O)=CC1CF	89.5	88.1	<1
O=C1CC(CF)C(=O)O1	Oc1cc(CF)c(O)o1	148.2	143.3	<1
O=C1CC(CF)C(=O)O1	O=C1CC(CF)=C(O)O1	82.2	79.8	<1
O=C1CC(CO)C(=O)O1	O=C1OC(O)=CC1CO	92.9	90.3	<1
O=C1CC(CO)C(=O)O1	O=C1CC(CO)=C(O)O1	83.7	81.4	<1
O=C1CC(CO)C(=O)O1	OCc1cc(O)oc1O	148.1	141.5	<1
O=C1CC(F)C(=O)O1	O=C1CC(F)=C(O)O1	99.1	96.8	<1
O=C1CC(F)C(=O)O1	Oc1cc(F)c(O)o1	158.2	151.8	<1
O=C1CC(F)C(=O)O1	O=C1OC(O)=CC1F	81.5	81.4	<1
O=C1CC(O)C(=O)O1	O=C1C=C(O)OC1O	83.5	81.5	<1
O=C1CC(O)C(=O)O1	O=C1CC(=O)C(O)O1	47.0	45.3	<1
O=C1CC(O)C(=O)O1	O=C1C=C(O)C(O)O1	51.6	53.1	<1
O=C1CC(O)C(=O)O1	Oc1cc(O)c(O)o1	153.2	151.3	<1
O=C1CC(S)C(=O)O1	O=C1C=C(S)C(O)O1	58.5	59.1	<1
O=C1CC(S)C(=O)O1	O=C1CC(=S)C(O)O1	83.4	83.1	<1
O=C1CC(S)C(=O)O1	Oc1cc(S)c(O)o1	132.9	129.2	<1
O=C1CC(S)C(=O)O1	O=C1OC(O)=CC1S	83.7	82.8	<1
OC1=CC2C=CCC1C2	OC1=C2CC=CC(C1)C2	106.6	106.9	<1
OC1=CC2C=CCC1C2	O=C1CC2C=CCC1C2	-68.0	-68.3	>99
NC(=O)C1C=CCOO1	N=C(O)C1C=CCOO1	54.1	55.4	<1
NC(=O)C1C=CCOO1	NC(O)=C1C=CCOO1	80.2	80.7	<1
O=[N+]([O-])C1C=CCOO1	[O-][N+](O)=C1C=CCOO1	41.7	40.9	<1
C=C(C(C)=O)C1CC1	C=C(O)C(=C)C1CC1	43.9	46.4	<1